Distorted molecules: calculated positions (Å) and forces (eV/Å, ±0.009); atoms in the order of the SMILES, hydrogens last

**C=C[C@@H](O)S/C=C/C1CC1**

Energy above the relaxed shape: 4.920 eV

Positions:
C1 -0.055 -1.621 2.567
C2 -0.318 -0.220 2.803
C3 0.461 0.900 2.644
O4 1.755 0.384 2.036
S5 -0.234 1.970 1.182
C6 -0.419 0.854 0.011
C7 -0.347 1.215 -1.256
C8 -0.806 0.322 -2.524
C9 0.509 -0.460 -3.165
C10 -0.436 -1.141 -2.329
H11 -0.693 -2.402 2.887
H12 1.014 -1.772 2.207
H13 -1.233 -0.030 3.395
H14 0.640 1.427 3.338
H15 2.264 1.218 1.700
H16 -0.890 -0.080 0.342
H17 -0.156 2.442 -1.459
H18 -1.445 0.827 -3.273
H19 1.620 -0.193 -2.833
H20 0.526 -0.357 -4.232
H21 -0.211 -1.605 -1.385
H22 -1.094 -1.611 -2.764

Forces:
C1 2.500 5.377 -0.151
C2 -3.377 -7.053 2.069
C3 2.100 -5.514 -13.522
O4 0.410 2.984 0.345
S5 0.437 2.528 3.939
C6 -1.155 -2.715 -1.084
C7 -0.962 2.630 -4.082
C8 4.243 1.601 2.957
C9 2.746 3.148 0.460
C10 3.212 3.763 3.082
H11 -0.560 -0.376 0.105
H12 -1.783 -0.387 0.237
H13 0.217 -0.059 -0.618
H14 2.012 7.287 9.373
H15 -1.498 -2.261 0.937
H16 0.588 -0.036 -0.448
H17 -0.148 -3.544 0.342
H18 0.180 -1.046 0.689
H19 -2.778 -0.477 -0.017
H20 -0.601 -0.915 -0.431
H21 0.363 0.620 0.374
H22 -6.145 -5.554 -4.556

**C/C(C#N)=C/F**

Energy above the relaxed shape: 2.038 eV

Positions:
C1 0.766 -0.475 1.080
C2 -0.128 0.134 -0.134
C3 -0.045 1.629 -0.363
N4 0.194 2.682 -0.413
C5 -0.830 -0.522 -0.975
F6 -1.505 0.237 -1.888
H7 0.321 0.018 1.843
H8 1.690 -0.385 0.843
H9 0.620 -1.655 0.972
H10 -1.126 -1.687 -0.907

Forces:
C1 -6.990 -3.853 -4.402
C2 3.594 2.622 2.849
C3 -1.864 -13.016 1.384
N4 2.200 10.975 -0.634
C5 -3.362 -3.317 -1.870
F6 0.110 -1.299 0.074
H7 -0.415 0.821 3.111
H8 6.107 1.483 -0.882
H9 -0.230 2.527 0.909
H10 0.851 3.058 -0.537

**CSN(N)C(=O)O**

Energy above the relaxed shape: 0.752 eV

Positions:
C1 0.781 -1.473 1.097
S2 0.982 -1.058 -0.586
N3 0.070 0.288 -0.790
N4 -1.355 0.225 -1.121
C5 0.457 1.470 -0.145
O6 1.559 1.582 0.313
O7 -0.326 2.424 -0.300
H8 1.294 -2.343 1.298
H9 -0.257 -1.673 1.437
H10 1.245 -0.733 1.784
H11 -1.421 -0.067 -2.060
H12 -1.723 -0.474 -0.479
H13 -1.271 2.036 -0.661

Forces:
C1 -1.379 1.818 1.922
S2 0.578 -1.078 -0.988
N3 -1.598 0.408 -0.239
N4 1.295 0.355 2.039
C5 3.100 -2.192 -0.895
O6 0.530 -0.192 0.841
O7 -6.311 2.504 -1.044
H8 1.242 -2.120 0.009
H9 0.409 0.292 -0.440
H10 -0.417 -0.106 -0.617
H11 -0.149 -0.592 -1.062
H12 -0.379 0.035 -0.490
H13 3.078 0.870 0.962

**N[C@@H](CF)C[C@H]1CO1**

Energy above the relaxed shape: 6.386 eV

Positions:
N1 -0.319 -1.462 1.245
C2 -0.274 -1.168 -0.314
C3 -1.461 -1.488 -0.932
F4 -1.636 -1.391 -2.066
C5 -0.276 0.570 -0.440
C6 1.044 1.120 -0.259
C7 1.290 2.285 0.533
O8 1.472 0.941 1.091
H9 0.074 -2.243 1.222
H10 0.298 -0.847 1.684
H11 0.642 -1.577 -0.744
H12 -1.485 -2.711 -0.745
H13 -2.648 -0.959 -0.625
H14 -0.408 0.562 -1.488
H15 -0.908 1.048 0.086
H16 1.886 0.761 -0.890
H17 1.946 3.013 0.589
H18 0.223 2.802 0.736

Forces:
N1 -5.069 6.701 -3.823
C2 3.126 6.624 5.429
C3 -6.710 -6.427 12.882
F4 0.080 2.090 -16.838
C5 5.124 -6.221 -4.625
C6 3.392 -1.571 -0.611
C7 -7.041 -1.609 1.153
O8 0.265 1.837 0.959
H9 3.997 -8.833 0.714
H10 1.067 1.418 0.540
H11 -0.210 0.118 -0.341
H12 -0.720 2.024 0.620
H13 3.464 -1.290 1.565
H14 -1.049 0.831 -1.294
H15 -5.042 2.675 3.727
H16 -0.977 0.340 -0.152
H17 4.074 2.546 -0.210
H18 2.231 -1.251 0.306

**COc1cc(-c2ccc(C(F)(F)F)cc2)[nH]n1**

Energy above the relaxed shape: 3.085 eV

Positions:
C1 -1.164 2.814 4.458
O2 -1.618 2.489 3.209
C3 -0.877 1.685 2.393
C4 -1.265 1.180 1.131
C5 -0.132 0.482 0.681
C6 0.085 -0.295 -0.375
C7 -0.929 -0.816 -1.148
C8 -0.670 -1.647 -2.325
C9 0.675 -1.744 -2.746
C10 0.860 -2.513 -3.935
F11 -0.072 -3.507 -4.225
F12 0.706 -1.681 -5.078
F13 2.112 -3.157 -4.006
C14 1.565 -1.148 -2.103
C15 1.393 -0.403 -0.882
N16 0.796 0.605 1.796
N17 0.302 1.271 2.803
H18 -0.857 2.028 5.026
H19 -1.816 3.560 4.912
H20 -0.203 3.431 4.276
H21 -2.101 1.423 0.571
H22 -1.902 -0.864 -0.764
H23 -1.428 -2.109 -2.731
H24 2.683 -1.250 -2.438
H25 2.134 0.029 -0.405
H26 1.673 0.101 1.782

Forces:
C1 2.749 4.387 -1.274
O2 -1.712 -1.095 -2.434
C3 -0.750 0.581 1.512
C4 2.462 -0.214 0.643
C5 -0.789 3.531 7.753
C6 2.735 -1.684 -4.924
C7 0.326 -3.123 -2.794
C8 3.440 4.546 4.963
C9 -7.852 -3.281 -2.332
C10 0.961 -2.287 -5.031
F11 1.357 1.406 1.325
F12 0.938 -1.178 1.872
F13 -2.258 1.497 0.003
C14 9.745 4.249 4.983
C15 -4.343 -3.215 -3.610
N16 -0.936 -1.707 -4.223
N17 0.207 0.765 0.776
H18 0.260 -2.350 1.786
H19 -0.416 -0.741 0.021
H20 -0.981 -0.825 0.583
H21 -1.413 0.278 -0.732
H22 -1.321 0.331 0.377
H23 -3.625 -2.329 -2.311
H24 -2.218 0.231 0.497
H25 3.683 1.932 1.877
H26 -0.249 0.294 0.694

**C=C[C@@H](N/C=C/CCl)C(F)(F)F**

Energy above the relaxed shape: 6.019 eV

Positions:
C1 -1.522 -2.711 0.698
C2 -0.268 -2.289 0.958
C3 0.186 -0.864 0.524
N4 -0.824 -0.105 0.431
C5 -0.721 1.189 -0.485
C6 0.516 1.485 -1.346
C7 0.491 2.549 -2.141
Cl8 0.464 2.126 -4.008
C9 1.155 -0.321 1.765
F10 1.713 0.770 1.605
F11 0.255 -0.265 3.013
F12 2.053 -1.358 2.131
H13 -1.817 -3.753 0.794
H14 -2.252 -1.802 0.120
H15 0.399 -2.928 1.498
H16 0.876 -0.982 -0.180
H17 -1.503 -0.007 1.020
H18 -1.443 1.689 -0.647
H19 1.474 0.807 -1.140
H20 -0.404 3.132 -2.064
H21 1.318 3.176 -2.062

Forces:
C1 -0.813 3.184 -2.007
C2 -1.194 0.171 -0.435
C3 3.533 -4.601 7.920
N4 -0.812 9.063 -9.575
C5 14.443 -9.107 0.395
C6 -2.710 -7.900 8.016
C7 -1.030 3.687 -4.394
Cl8 0.148 0.027 0.770
C9 -3.436 -6.264 2.738
F10 1.546 2.580 -0.012
F11 2.165 0.375 -3.028
F12 -0.880 2.311 -0.697
H13 -0.259 0.474 0.243
H14 1.941 -3.372 1.699
H15 0.542 -0.148 -0.082
H16 2.201 0.008 -3.828
H17 -4.372 0.124 4.549
H18 -9.813 6.302 -1.513
H19 -2.200 1.756 -0.767
H20 -0.420 0.313 0.122
H21 1.423 1.020 -0.115